Computed interaction energies (gas phase, molecules kept rigid in the shapes that they have in contact, zero with the same shapes far apart, ±0.004 eV)

**acetylene, C#C and acetaldehyde, CC=O, C···O**

| distance (Å) | interaction energy (eV) |
| --- | --- |
| 2.77 | -0.046 |
| 2.97 | -0.135 |
| 3.17 | -0.154 |
| 3.37 | -0.144 |
| 3.57 | -0.124 |
| 3.87 | -0.093 |
| 4.17 | -0.068 |
| 4.67 | -0.041 |
| 5.17 | -0.026 |
| 6.17 | -0.011 |
| 7.17 | -0.006 |
| 9.17 | -0.002 |

**C#CCP(C)C and hydrogen bromide, Br, P···Br**

| distance (Å) | interaction energy (eV) |
| --- | --- |
| 3.39 | -0.135 |
| 3.59 | -0.226 |
| 3.79 | -0.246 |
| 3.99 | -0.233 |
| 4.19 | -0.207 |
| 4.49 | -0.162 |
| 4.79 | -0.122 |
| 5.29 | -0.074 |
| 5.79 | -0.046 |
| 6.79 | -0.019 |
| 7.79 | -0.008 |
| 9.79 | -0.003 |

**NC1=C[C@@H]1CCl and chloroform, ClC(Cl)Cl, Cl···Cl**

| distance (Å) | interaction energy (eV) |
| --- | --- |
| 3.49 | -0.185 |
| 3.69 | -0.229 |
| 3.89 | -0.240 |
| 4.09 | -0.232 |
| 4.29 | -0.215 |
| 4.59 | -0.181 |
| 4.89 | -0.146 |
| 5.39 | -0.094 |
| 5.89 | -0.055 |
| 6.89 | -0.014 |
| 7.89 | -0.001 |
| 9.89 | 0.002 |

**O=CCCCl and OC=O, O···H**

| distance (Å) | interaction energy (eV) |
| --- | --- |
| 1.37 | -0.106 |
| 1.57 | -0.404 |
| 1.77 | -0.466 |
| 1.97 | -0.434 |
| 2.17 | -0.371 |
| 2.47 | -0.276 |
| 2.77 | -0.201 |
| 3.27 | -0.121 |
| 3.77 | -0.076 |
| 4.77 | -0.035 |
| 5.77 | -0.018 |
| 7.77 | -0.007 |

**C[C@@H](Br)C(F)F and OC=O, Br···H**

| distance (Å) | interaction energy (eV) |
| --- | --- |
| 2.07 | -0.107 |
| 2.27 | -0.261 |
| 2.47 | -0.295 |
| 2.67 | -0.277 |
| 2.87 | -0.241 |
| 3.17 | -0.182 |
| 3.47 | -0.134 |
| 3.97 | -0.079 |
| 4.47 | -0.049 |
| 5.47 | -0.020 |
| 6.47 | -0.009 |
| 8.47 | -0.003 |

**CO[C@@](C)(O)S and bromomethane, CBr, H···Br**

| distance (Å) | interaction energy (eV) |
| --- | --- |
| 2.12 | -0.106 |
| 2.32 | -0.228 |
| 2.52 | -0.255 |
| 2.72 | -0.240 |
| 2.92 | -0.209 |
| 3.22 | -0.160 |
| 3.52 | -0.118 |
| 4.02 | -0.070 |
| 4.52 | -0.042 |
| 5.52 | -0.017 |
| 6.52 | -0.008 |
| 8.52 | -0.002 |